Bond dissociation enthalpies (computed, gas phase, 298.15 K, machine-learned potential, ±2 kJ/mol):

Cc1nncnc1C(=O)c1cnnnc1NN

| bond | radicals formed | bond dissociation enthalpy (kJ/mol) |
| --- | --- | --- |
| C-C | [CH3] (methyl radical) + NNc1nnncc1C(=O)c1[c]nncn1 | 434.6 |
| C-C | Cc1[c]ncnn1 + NNc1nnncc1[C]=O | 367.8 |
| C-C | Cc1nncnc1[C]=O + NNc1[c]cnnn1 | 410.3 |
| C-N | Cc1nncnc1C(=O)c1[c]nnnc1 + [NH]N | 384.9 |
| N-N | Cc1nncnc1C(=O)c1cnnnc1[NH] + [NH2] (amino radical) | 284.7 |
| C-H | [CH2]c1nncnc1C(=O)c1cnnnc1NN + [H] (hydrogen atom) | 385.8 |
| C-H | Cc1nn[c]nc1C(=O)c1cnnnc1NN + [H] (hydrogen atom) | 465.9 |
| C-H | Cc1nncnc1C(=O)c1[c]nnnc1NN + [H] (hydrogen atom) | 448.4 |
| N-H | Cc1nncnc1C(=O)c1cnnnc1[N]N + [H] (hydrogen atom) | 331.7 |
| N-H | Cc1nncnc1C(=O)c1cnnnc1N[NH] + [H] (hydrogen atom) | 349.6 |

Cc1nncnc1F

| bond | radicals formed | bond dissociation enthalpy (kJ/mol) |
| --- | --- | --- |
| C-C | [CH3] (methyl radical) + Fc1[c]nncn1 | 435.3 |
| C-F | Cc1[c]ncnn1 + [F] (fluorine atom) | 516.9 |
| C-H | [CH2]c1nncnc1F + [H] (hydrogen atom) | 385.0 |
| C-H | Cc1nn[c]nc1F + [H] (hydrogen atom) | 465.3 |

Cc1nnn(B(O)O)c1O

| bond | radicals formed | bond dissociation enthalpy (kJ/mol) |
| --- | --- | --- |
| C-C | [CH3] (methyl radical) + OB(O)n1nn[c]c1O | 473.7 |
| B-N | CC1=C(O)[N]N=N1 + O[B]O | 491.3 |
| B-O | Cc1nnn([B]O)c1O + [OH] (hydroxyl radical) | 646.9 |
| C-O | Cc1[c]n(B(O)O)nn1 + [OH] (hydroxyl radical) | 496.8 |
| C-H | [CH2]c1nnn(B(O)O)c1O + [H] (hydrogen atom) | 383.3 |
| O-H | Cc1nnn(B([O])O)c1O + [H] (hydrogen atom) | 519.7 |
| O-H | Cc1nnn(B(O)O)c1[O] + [H] (hydrogen atom) | 335.2 |